# Calculated bond dissociation enthalpy by substituent (gas phase, 298.15 K, machine-learned potential, ±0.03 eV)

substituent: molecule | product | bond dissociation enthalpy (eV)
- dihydroxyboryl: Nc1ccc(CC(N)(O)B(O)O)cc1 | [CH2]c1ccc(N)cc1 + N[C](O)B(O)O | 2.676
- 4-methylphenyl: Cc1ccc(C(N)(O)Cc2ccc(N)cc2)cc1 | Cc1ccc([C](N)O)cc1 + [CH2]c1ccc(N)cc1 | 2.767
- silyl: Nc1ccc(CC(N)(O)[SiH3])cc1 | [CH2]c1ccc(N)cc1 + N[C](O)[SiH3] | 2.946
- cyclobutyl: Nc1ccc(CC(N)(O)C2CCC2)cc1 | [CH2]c1ccc(N)cc1 + N[C](O)C1CCC1 | 3.222
- bromo: Nc1ccc(CC(N)(O)Br)cc1 | [CH2]c1ccc(N)cc1 + N[C](O)Br | 3.224
- H: Nc1ccc(CC(N)O)cc1 | [CH2]c1ccc(N)cc1 + N[CH]O | 3.271